Heats of reaction, computed (isolated molecules, 298.15 K, machine-learned potential, ±0.6 kcal/mol)

| reaction | type | ΔH (kcal/mol) |
| --- | --- | --- |
| COc1nc(C)co1 + O[N+](=O)[O-] ⇌ COc1nc(C)c([N+](=O)[O-])o1 + O | nitration of the aromatic ring with nitric acid | -24.9 |
| COc1nc(C)co1 + ClCl ⇌ COc1nc(CCl)co1 + Cl | chlorination of a saturated carbon | -25.8 |
| COc1nc(C)co1 + ClCl ⇌ Cc1coc(OCCl)n1 + Cl | chlorination of a saturated carbon | -28.1 |
| COc1nc(C=O)co1 + ClCl ⇌ COc1nc(C=O)c(Cl)o1 + Cl | chlorination of the aromatic ring | -24.4 |
| COc1nc(C=O)co1 + C#N ⇌ COc1nc(C(O)C#N)co1 | addition of hydrogen cyanide to the carbonyl group | -10.7 |
| COc1nc(C=O)co1 + [H][H] ⇌ COc1nc(CO)co1 | hydrogenation of the C=O bond | -16.7 |
| COc1nc(C=O)co1 + C ⇌ C=O + COc1nc(C)co1 | exchange of groups with methane | 9.4 |
| COc1nc(C=O)co1 + ClCl ⇌ O=Cc1coc(OCCl)n1 + Cl | chlorination of a saturated carbon | -27.4 |
| COc1nc(C=O)co1 + OO ⇌ COc1nc(C(=O)O)co1 + O | oxidation of the C(=O)-H group with hydrogen peroxide | -86.6 |
| COc1nc(C=O)co1 + CO ⇌ COc1nc(C(O)OC)co1 | addition of methanol to the carbonyl group | -9.6 |
| COc1nc(C=O)co1 + NO ⇌ COc1nc(C=NO)co1 + O | oxime formation | -15.0 |
| COc1nc(CN)co1 + C ⇌ CN + COc1nc(C)co1 | exchange of groups with methane | 4.1 |
| COc1nc(CN)co1 + ClCl ⇌ COc1nc(CN)c(Cl)o1 + Cl | chlorination of the aromatic ring | -24.6 |
| COc1nc(CN)co1 + ClCl ⇌ NCc1coc(OCCl)n1 + Cl | chlorination of a saturated carbon | -27.1 |
| COc1nc(CN)co1 + ClCl ⇌ COc1nc(C(N)Cl)co1 + Cl | chlorination of a saturated carbon | -33.5 |
| COc1nc(CN)co1 + O[N+](=O)[O-] ⇌ COc1nc(CN)c([N+](=O)[O-])o1 + O | nitration of the aromatic ring with nitric acid | -23.7 |
| COc1nc(CO)co1 + ClCl ⇌ OCc1coc(OCCl)n1 + Cl | chlorination of a saturated carbon | -27.7 |
| COc1nc(CO)co1 + C ⇌ CO + COc1nc(C)co1 | exchange of groups with methane | 4.4 |
| COc1nc(CO)co1 + O[N+](=O)[O-] ⇌ COc1nc(CO)c([N+](=O)[O-])o1 + O | nitration of the aromatic ring with nitric acid | -24.6 |
| COc1nc(CO)co1 + ClCl ⇌ COc1nc(CO)c(Cl)o1 + Cl | chlorination of the aromatic ring | -25.2 |
| COc1nc(CO)co1 + ClCl ⇌ COc1nc(C(O)Cl)co1 + Cl | chlorination of a saturated carbon | -32.5 |
| COc1nc(CO)co1 ⇌ COc1nc(C=O)co1 + [H][H] | loss of hydrogen from the alcohol | 16.7 |